Computed positions (Å) and forces (eV/Å, ±0.009), a distorted molecule. Atoms in the order of the SMILES, hydrogens last

**CONC(=O)N[C@H]1CO1**

Energy above the relaxed shape: 7.940 eV

atom  x (Å)   y (Å)   z (Å)   Fx (eV/Å)  Fy (eV/Å)  Fz (eV/Å)
C1    1.727   -1.408  1.728   -6.543     -4.831     5.931
O2    1.577   -0.231  1.211   0.403      2.795      -3.589
N3    1.734   -0.481  -0.252  1.470      -0.350     2.608
C4    0.713   0.036   -0.995  9.739      1.553      -4.863
O5    1.052   0.460   -2.085  0.225      -0.582     -2.139
N6    -0.375  0.235   -0.533  -6.482     0.422      13.561
C7    -1.439  0.705   -1.100  2.023      0.302      -8.190
C8    -2.574  1.004   -0.526  -16.394    -13.364    -1.194
O9    -2.122  2.005   -0.797  10.254     17.990     -1.681
H10   1.399   -1.371  2.821   1.190      0.917      -0.547
H11   2.548   -2.012  1.759   2.786      -0.881     -0.994
H12   0.755   -2.115  1.623   1.983      0.925      -1.244
H13   2.664   -0.087  -0.440  -1.007     -0.037     -0.509
H14   -0.375  0.358   0.761   0.126      -1.059     -4.974
H15   -1.331  0.790   -2.196  -0.256     -0.882     0.679
H16   -2.925  0.592   0.272   -1.187     -1.715     6.393
H17   -3.669  0.924   -1.173  1.673      -1.203     0.753

Bond to hydrogen, length, relaxed length, force on H away from its neighbour:
C1–H10 1.142 1.087 -0.836
C1–H11 1.020 1.089 2.735
C1–H12 1.207 1.089 -2.031
N3–H13 1.027 1.011 -0.833
N6–H14 1.300 1.006 -5.052
C7–H15 1.105 1.080 -0.767
C8–H16 0.964 1.084 6.456
C8–H17 1.274 1.081 -1.744